Calculated acidities (isolated molecules, 298.15 K, ±1.9 kJ/mol):

**C=CCC=CO**

ion formed	atom	deprotonation enthalpy (kJ/mol)
C=CCC=C[O-]	O	1479.3

**N#Cc1cc(O)[nH]n1**

ion formed	atom	deprotonation enthalpy (kJ/mol)
N#Cc1cc([O-])[nH]n1	O	1357.0
N#Cc1cc(O)[n-]n1	N	1379.6

**CCC1CC(C#N)CO1**

ion formed	atom	deprotonation enthalpy (kJ/mol)
CCC1C[C-](C#N)CO1	C	1539.4

**O=C(O)C=CO**

ion formed	atom	deprotonation enthalpy (kJ/mol)
O=C(O)C=C[O-]	O	1388.0
O=C([O-])C=CO	O	1403.3

**C1CCC2ONCC2C1**

ion formed	atom	deprotonation enthalpy (kJ/mol)
C1CCC2O[N-]CC2C1	N	1615.1

**OCNCC(F)(F)F**

ion formed	atom	deprotonation enthalpy (kJ/mol)
[O-]CNCC(F)(F)F	O	1515.6
OC[N-]CC(F)(F)F	N	1542.6

**N#Cc1cc(CO)on1**

ion formed	atom	deprotonation enthalpy (kJ/mol)
N#Cc1cc(C[O-])on1	O	1472.7

**C=C(C)CC(O)CO**

ion formed	atom	deprotonation enthalpy (kJ/mol)
C=C(C)CC([O-])CO	O	1504.4
C=C(C)CC(O)C[O-]	O	1516.5

**COC(=N)CS(C)(=O)=O**

ion formed	atom	deprotonation enthalpy (kJ/mol)
COC(=N)[CH-]S(C)(=O)=O	C	1446.5
[CH2-]S(=O)(=O)CC(=N)OC	C	1504.0

**C#CN1CCNCC1**

ion formed	atom	deprotonation enthalpy (kJ/mol)
[C-]#CN1CCNCC1	C	1590.2
C#CN1CC[N-]CC1	N	1598.7